Tautomeric equilibria (computed, gas phase, 298.15 K, from a machine-learned potential, ±0.3 kcal/mol):

tautomer A,tautomer B,ΔH (A to B) (kcal/mol),ΔG (A to B) (kcal/mol),B at equilibrium (%)
C=CC(=O)C=CO,C=CC(=O)CC=O,4.8,3.5,<1
C=CC(O)=CC=O,C=CC(=O)CC=O,5.6,4.1,<1
N=C(O)c1cnns1,NC(=O)c1cnns1,-11.3,-11.7,>99
OOC(O)=C[SiH3],O=C(C[SiH3])OO,-25.5,-24.7,>99